## Bond strengths of COOc1ccccc1 (methylperoxybenzene), computed (isolated molecules, 298.15 K, some bonds left out, from a machine-learned potential, ±0.5 kcal/mol)

| bond | radicals formed | bond dissociation enthalpy (kcal/mol) |
| --- | --- | --- |
| C-H | COOc1[c]cccc1 + [H] (hydrogen atom) | 114.7 |
| C-H | COOc1cc[c]cc1 + [H] (hydrogen atom) | 113.7 |
| C-H | COOc1c[c]ccc1 + [H] (hydrogen atom) | 112.6 |
| C-O | CO[O] + [c]1ccccc1 (phenyl radical) | 82.6 |
| C-O | [CH3] (methyl radical) + [O]Oc1ccccc1 | 67.9 |
| O-O | C[O] (methoxy radical) + [O]c1ccccc1 (phenoxy radical) | 17.6 |